Distorted molecules, calculated forces (eV/Å, ±0.009) and positions (Å). Atoms in the order of the SMILES, hydrogens last

## CC(=O)CCOC(=O)/C=C/F

Energy above the relaxed shape: 1.14 eV

atom  Fx (eV/Å)  Fy (eV/Å)  Fz (eV/Å)  x (Å)  y (Å)  z (Å)
C1    -0.46      -2.83      -2.95      1.90   -2.96  0.72
C2    -0.41      4.68       10.61      1.10   -2.33  -0.40
O3    -0.40      -3.73      -10.00     1.03   -2.70  -1.44
C4    0.68       -1.66      -0.62      0.25   -1.09  0.11
C5    1.29       2.01       0.27       -0.48  -0.50  -1.06
O6    -2.17      -2.31      -0.39      -1.29  0.60   -0.58
C7    4.26       1.65       -0.48      -0.74  1.70   -0.24
O8    -1.38      -0.84      0.10       0.47   1.95   -0.32
C9    -2.36      0.27       0.65       -1.67  2.68   0.18
C10   -2.17      1.50       0.98       -1.22  3.88   0.48
F11   0.77       -0.97      -0.46      -2.10  4.85   0.91
H12   1.80       1.72       0.99       2.63   -2.36  1.10
H13   -0.77      -0.21      0.87       1.27   -3.33  1.48
H14   -0.16      0.77       0.80       2.37   -3.85  0.21
H15   0.32       0.39       0.21       -0.48  -1.52  0.80
H16   -0.60      0.08       -0.01      0.97   -0.41  0.59
H17   -0.54      -0.58      -0.20      -1.14  -1.16  -1.56
H18   0.16       -0.52      -0.01      0.19   -0.02  -1.78
H19   1.01       0.51       -0.12      -2.74  2.41   0.28
H20   1.12       0.06       -0.24      -0.24  4.25   0.51

## O/N=C\B(O)O

Energy above the relaxed shape: 1.89 eV

atom  Fx (eV/Å)  Fy (eV/Å)  Fz (eV/Å)  x (Å)  y (Å)  z (Å)
O1    -11.09     -0.31      8.91       0.94   0.04   -2.07
N2    1.99       -0.07      -0.06      1.58   -0.31  -0.88
C3    -1.77      -0.76      0.41       1.00   -0.32  0.25
B4    0.19       2.20       1.80       -0.57  -0.08  0.54
O5    -1.44      -0.57      -4.25      -0.80  0.09   2.01
O6    6.66       -1.73      0.24       -1.49  0.31   -0.46
H7    10.51      0.22       -8.13      1.60   0.05   -2.54
H8    -0.76      0.56       -1.37      1.65   -0.64  1.12
H9    0.88       -0.08      0.93       -1.76  0.30   1.97
H10   -5.17      0.54       1.53       -2.33  0.39   -0.23

## C/N=C(/CB(O)O)c1ccc([N+](=O)[O-])cc1

Energy above the relaxed shape: 0.32 eV

atom  Fx (eV/Å)  Fy (eV/Å)  Fz (eV/Å)  x (Å)  y (Å)  z (Å)
C1    -0.53      0.02       1.01       1.24   1.40   -1.99
N2    -0.03      -0.37      1.24       1.78   0.31   -1.18
C3    0.24       0.24       -1.01      1.11   -0.20  -0.20
C4    0.17       -0.80      -0.89      1.71   -1.27  0.67
B5    -0.61      -0.13      0.64       3.22   -1.69  0.39
O6    -0.21      0.79       -0.83      4.01   -1.14  -0.53
O7    1.15       -0.54      -0.21      3.70   -2.65  1.23
C8    -0.23      0.34       -0.01      -0.32  0.10   0.07
C9    -0.97      -0.29      -0.33      -1.29  -0.15  -0.90
C10   1.15       -0.26      -1.22      -2.66  0.11   -0.62
C11   -2.22      -1.12      -3.01      -2.96  0.65   0.62
N12   0.93       0.34       1.04       -4.40  0.92   0.85
O13   -0.45      -0.27      -0.84      -5.20  0.70   -0.03
O14   -0.38      0.28       0.65       -4.66  1.36   1.94
C15   0.85       1.22       2.88       -2.03  0.89   1.53
C16   0.85       -0.45      -0.53      -0.71  0.64   1.29
H17   -0.26      -0.20      -1.07      1.09   1.00   -2.96
H18   -0.05      0.24       0.05       2.02   2.15   -2.06
H19   0.71       -0.11      -0.27      0.29   1.81   -1.61
H20   -0.19      0.24       0.67       1.65   -0.98  1.70
H21   0.33       0.51       0.09       1.07   -2.18  0.59
H22   0.43       -0.31      0.07       3.44   -0.48  -1.00
H23   -0.91      0.20       0.36       4.62   -2.87  0.97
H24   -0.13      0.26       0.54       -1.01  -0.57  -1.87
H25   0.45       0.13       0.77       -3.42  -0.08  -1.40
H26   0.05       -0.04      0.01       -2.35  1.32   2.47
H27   -0.13      0.08       0.21       0.06   0.84   2.03

## O=C(/C=C\Cc1ccccc1)CC(F)(F)F

Energy above the relaxed shape: 0.61 eV

atom  Fx (eV/Å)  Fy (eV/Å)  Fz (eV/Å)  x (Å)  y (Å)  z (Å)
O1    1.74       1.88       0.67       0.91   -1.78  -0.61
C2    -0.45      -3.55      -1.97      1.83   -0.95  -0.44
C3    -3.34      0.98       2.21       1.70   0.42   -0.09
C4    2.19       0.49       -1.00      0.63   0.88   0.66
C5    -1.02      -1.14      1.14       -0.49  0.13   1.20
C6    -1.75      1.75       1.18       -1.76  0.44   0.47
C7    2.38       -0.74      0.27       -2.72  1.38   1.03
C8    -1.40      1.79       1.45       -3.84  1.68   0.29
C9    -1.54      -0.09      -1.33      -4.10  1.11   -0.93
C10   0.28       -0.55      -0.40      -3.22  0.20   -1.45
C11   1.66       -1.65      -1.10      -2.06  -0.12  -0.75
C12   -0.77      1.22       -0.36      3.27   -1.44  -0.82
C13   0.34       -0.06      0.85       4.19   -1.41  0.35
F14   -0.25      -0.62      -0.44      4.47   -0.16  0.81
F15   -0.18      0.01       0.38       5.36   -1.98  0.03
F16   0.54       0.19       -0.52      3.64   -2.07  1.40
H17   1.26       0.92       -0.44      2.45   1.09   -0.33
H18   0.18       -0.30      -0.27      0.62   1.95   0.93
H19   0.21       0.16       -0.68      -0.64  0.35   2.29
H20   0.20       -0.05      -0.10      -0.33  -0.95  1.14
H21   -0.52      -0.63      -1.16      -2.48  1.88   2.01
H22   0.74       -0.70      -0.30      -4.58  2.42   0.69
H23   0.96       -0.09      0.63       -5.03  1.35   -1.49
H24   0.04       0.08       0.05       -3.42  -0.29  -2.39
H25   -1.16      1.11       0.59       -1.32  -0.87  -1.18
H26   -0.02      -0.07      0.19       3.21   -2.44  -1.23
H27   -0.34      -0.35      0.46       3.71   -0.77  -1.60

## O=CN(CCO)COC(F)(F)F

Energy above the relaxed shape: 7.90 eV

atom  Fx (eV/Å)  Fy (eV/Å)  Fz (eV/Å)  x (Å)  y (Å)  z (Å)
O1    -7.03      1.12       -0.36      2.79   -0.51  -0.03
C2    10.80      -7.22      5.67       1.47   -0.68  0.27
N3    4.90       4.69       -5.70      0.31   -0.16  0.22
C4    -10.99     -0.04      -5.26      0.50   0.86   -0.79
C5    -1.78      -3.32      3.49       0.45   0.45   -2.47
O6    -0.95      -1.44      -4.80      -0.88  -0.22  -2.42
C7    -8.12      5.00       -1.41      -0.79  -0.67  0.65
O8    -0.89      -1.13      -6.50      -1.37  0.46   1.64
C9    4.15       1.19       2.78       -1.06  0.30   2.82
F10   -0.57      2.51       -0.45      0.40   0.18   3.00
F11   -3.35      -3.66      2.10       -1.24  -0.83  3.34
F12   0.76       -0.04      1.61       -1.63  1.30   3.46
H13   -1.01      1.72       -1.96      1.53   -1.59  1.09
H14   2.36       -3.10      0.49       -0.49  1.77   -0.83
H15   6.98       4.55       1.60       1.17   1.50   -0.85
H16   0.95       2.61       -0.12      0.97   -0.56  -2.66
H17   0.22       -1.21      0.53       0.50   1.38   -3.09
H18   0.67       2.62       4.21       -1.03  -0.79  -3.40
H19   0.89       -4.89      2.98       -0.79  -1.46  1.20
H20   2.01       0.03       1.10       -1.70  -0.68  -0.09

## C#C[C@@H]1CCC=C[C@@H]1C(F)F

Energy above the relaxed shape: 0.14 eV

atom  Fx (eV/Å)  Fy (eV/Å)  Fz (eV/Å)  x (Å)  y (Å)  z (Å)
C1    0.00       0.02       0.03       1.11   1.86   1.71
C2    -0.01      -0.02      -0.02      1.07   1.04   0.82
C3    0.03       0.00       0.02       1.01   0.07   -0.27
C4    -0.03      -0.10      -0.06      0.45   0.71   -1.54
C5    -0.13      -2.84      -1.73      -0.96  1.25   -1.31
C6    0.01       -0.09      -0.01      -1.81  0.27   -0.58
C7    -0.04      0.03       -0.01      -1.33  -0.81  0.05
C8    0.02       -0.01      -0.02      0.13   -1.15  0.09
C9    0.01       0.01       0.02       0.51   -1.72  1.44
F10   -0.01      0.00       0.00       -0.21  -2.85  1.68
F11   0.00       0.00       -0.01      1.82   -2.07  1.45
H12   0.00       -0.01      -0.01      1.16   2.57   2.49
H13   -0.02      0.00       0.00       2.02   -0.29  -0.45
H14   0.02       0.01       0.00       0.43   -0.05  -2.32
H15   0.02       0.03       0.00       1.12   1.51   -1.87
H16   0.16       3.04       1.87       -0.91  2.11   -0.79
H17   -0.01      -0.06      -0.07      -1.42  1.50   -2.27
H18   -0.01      0.00       0.00       -2.88  0.45   -0.55
H19   0.00       -0.01      0.01       -2.01  -1.49  0.54
H20   0.00       0.00       0.01       0.35   -1.94  -0.63
H21   0.00       -0.01      -0.01      0.34   -1.03  2.27